Electron affinities of radicals, calculated (isolated molecules, 298.15 K, ±3 kJ/mol)

radical	anion	electron affinity (kJ/mol)
CC(C)(C)C[N]C(=O)c1cccc(Cl)c1	CC(C)(C)C[N-]C(=O)c1cccc(Cl)c1	305
CC(C)(C)C[N]C(=O)c1cccc(N)c1	CC(C)(C)C[N-]C(=O)c1cccc(N)c1	280
CC(C)(C)CNC(=O)c1cccc([NH])c1	CC(C)(C)CNC(=O)c1cccc([NH-])c1	188
CC(C)(C)C[N]C(=O)c1cccc(O)c1	CC(C)(C)C[N-]C(=O)c1cccc(O)c1	293
CC(C)(C)CNC(=O)c1cccc([O])c1	CC(C)(C)CNC(=O)c1cccc([O-])c1	250